# Enthalpies of homolysis, computed (gas phase, 298.15 K, some bonds left out, from a machine-learned potential, ±2 kJ/mol)

## O=C(O)c1oc(NCc2ccccc2)c2ccccc12

bond: radicals formed; enthalpy of homolysis (kJ/mol)
C-O: O=[C]c1oc(NCc2ccccc2)c2ccccc12 + [OH] (hydroxyl radical); 447.5
C-C: O=[C]O + [c]1oc(NCc2ccccc2)c2ccccc12; 454.3
C-N: O=C(O)c1o[c]c2ccccc12 + [NH]Cc1ccccc1; 469.0
C-N: [NH]c1oc(C(=O)O)c2ccccc12 + [CH2]c1ccccc1 (benzyl radical); 173.2
C-C: [CH2]Nc1oc(C(=O)O)c2ccccc12 + [c]1ccccc1 (phenyl radical); 395.0
O-H: [O]C(=O)c1oc(NCc2ccccc2)c2ccccc12 + [H] (hydrogen atom); 404.3
N-H: O=C(O)c1oc([N]Cc2ccccc2)c2ccccc12 + [H] (hydrogen atom); 291.6
C-H: O=C(O)c1oc(N[CH]c2ccccc2)c2ccccc12 + [H] (hydrogen atom); 343.2
C-H: O=C(O)c1oc(NCc2[c]cccc2)c2ccccc12 + [H] (hydrogen atom); 469.5
C-H: O=C(O)c1oc(NCc2c[c]ccc2)c2ccccc12 + [H] (hydrogen atom); 471.5
C-H: O=C(O)c1oc(NCc2cc[c]cc2)c2ccccc12 + [H] (hydrogen atom); 472.3
C-H: O=C(O)c1oc(NCc2ccccc2)c2[c]cccc12 + [H] (hydrogen atom); 471.5
C-H: O=C(O)c1oc(NCc2ccccc2)c2c[c]ccc12 + [H] (hydrogen atom); 474.8
C-H: O=C(O)c1oc(NCc2ccccc2)c2cc[c]cc12 + [H] (hydrogen atom); 470.4
C-H: O=C(O)c1oc(NCc2ccccc2)c2ccc[c]c12 + [H] (hydrogen atom); 479.3

## O=C(O)c1ocnc1Br

C-O: O=[C]c1ocnc1Br + [OH] (hydroxyl radical); 452.7
C-C: O=[C]O + Brc1[c]ocn1; 474.8
C-Br: O=C(O)c1[c]nco1 + [Br] (bromine atom); 354.0
O-H: [O]C(=O)c1ocnc1Br + [H] (hydrogen atom); 463.6
C-H: O=C(O)c1o[c]nc1Br + [H] (hydrogen atom); 500.7

## O=C(O)c1onnc1C=C(c1ccc[nH]1)C(F)F

C-O: O=[C]c1onnc1C=C(c1ccc[nH]1)C(F)F + [OH] (hydroxyl radical); 457.8
C-C: O=C(O)c1[c]nno1 + [CH]=C(c1ccc[nH]1)C(F)F; 541.0
C-C: O=C(O)c1onnc1C=[C]C(F)F + [c]1ccc[nH]1; 534.2
C-C: O=C(O)c1onnc1C=[C]c1ccc[nH]1 + F[CH]F; 405.2
C-F: O=C(O)c1onnc1C=C([CH]F)c1ccc[nH]1 + [F] (fluorine atom); 424.9
O-H: [O]C(=O)c1onnc1C=C(c1ccc[nH]1)C(F)F + [H] (hydrogen atom); 467.3
C-H: O=C(O)c1onnc1[C]=C(c1ccc[nH]1)C(F)F + [H] (hydrogen atom); 452.1
C-H: O=C(O)c1onnc1C=C(c1[c]cc[nH]1)C(F)F + [H] (hydrogen atom); 495.1
C-H: O=C(O)c1onnc1C=C(c1c[c]c[nH]1)C(F)F + [H] (hydrogen atom); 501.6
C-H: O=C(O)c1onnc1C=C(c1cc[c][nH]1)C(F)F + [H] (hydrogen atom); 500.9
N-H: O=C(O)c1onnc1C=C(C1=CC=C[N]1)C(F)F + [H] (hydrogen atom); 393.2
C-H: O=C(O)c1onnc1C=C([C](F)F)c1ccc[nH]1 + [H] (hydrogen atom); 376.6

## O=C(O)n1ccc(F)c1

C-O: O=[C]n1ccc(F)c1 + [OH] (hydroxyl radical); 464.5
C-N: O=[C]O + FC1=C[N]C=C1; 362.8
C-F: O=C(O)n1c[c]cc1 + [F] (fluorine atom); 534.9
O-H: [O]C(=O)n1ccc(F)c1 + [H] (hydrogen atom); 466.6
C-H: O=C(O)n1[c]cc(F)c1 + [H] (hydrogen atom); 507.9
C-H: O=C(O)n1c[c]c(F)c1 + [H] (hydrogen atom); 507.3
C-H: O=C(O)n1[c]c(F)cc1 + [H] (hydrogen atom); 515.6